**Computed geometry (gas phase, Å, at the energy minimum)**

**CCOCO[C@H]1COCCCC[C@@H]1/N=C/CN(C)c1nnn[nH]1, C14H26N6O3**

Rotational constants (GHz): 0.315, 0.183, 0.131

49
CCOCO[C@H]1COCCCC[C@@H]1/N=C/CN(C)c1nnn[nH]1 C14H26N6O3
H 0.32 2.21 -1.18
O -0.31 -0.80 -2.56
H -4.68 -0.73 -0.62
H -0.96 5.20 0.70
N 0.09 0.52 -0.02
C 1.11 -0.20 -0.78
N 0.13 1.35 2.70
C 0.42 -1.38 -1.47
H -0.27 -1.85 -0.77
C 2.24 -0.57 0.19
C -0.18 1.71 -0.35
H -1.30 -2.58 -2.93
H 2.29 -3.72 1.67
H 2.52 0.35 0.70
H 0.03 0.64 1.98
H -2.25 0.69 -1.83
H -0.27 5.20 2.34
C -1.49 -1.51 -2.85
H -3.29 -0.13 0.28
H 0.87 -2.92 -2.86
C -1.16 2.52 0.47
N -0.45 3.33 1.45
O -2.46 -1.36 -1.87
C 1.37 -2.45 -2.01
C 1.88 -1.67 1.20
C -3.04 -0.07 -1.84
H -1.88 1.84 0.95
O 1.62 -3.48 -1.07
C 2.86 -3.43 -0.38
H 2.30 -2.01 -2.37
H -1.95 4.69 2.09
N 0.70 2.23 4.53
H -4.37 1.01 -0.54
N 0.31 3.25 3.72
H 3.11 -0.85 -0.40
N 0.60 1.09 3.94
C 2.72 -2.93 1.05
H 1.99 -1.29 2.22
C -0.03 2.68 2.58
H 3.26 -4.44 -0.38
H -3.64 0.08 -2.75
H 0.83 -1.94 1.09
H 1.51 0.44 -1.57
H -1.83 -1.11 -3.81
C -0.94 4.69 1.66
H 3.56 -2.81 -0.94
C -3.90 0.03 -0.60
H 3.73 -2.75 1.44
H -1.71 3.19 -0.18

**O/N=C/C1[C@H]2CCCC[C@H]12, C8H13NO**

Rotational constants (GHz): 3.443, 0.636, 0.582

23
O/N=C/C1[C@H]2CCCC[C@H]12 C8H13NO
N 1.48 3.17 -0.87
H -2.25 -1.86 0.08
H 0.61 -2.21 1.07
C -0.32 -0.04 -0.80
H 2.84 4.42 -1.14
C -0.12 -2.21 0.27
O 2.85 3.51 -0.84
H -1.76 -2.40 1.66
C 0.43 -1.35 -0.93
C -0.04 1.41 -0.45
H 2.16 1.36 -0.20
H -0.23 -3.25 -0.04
H 1.50 -1.23 -0.83
C -1.50 -0.24 1.33
H -1.33 -0.12 -1.19
H 0.24 -1.84 -1.88
C -1.48 -1.73 0.84
H -0.82 2.09 -0.77
C 1.31 1.97 -0.49
C -0.32 0.38 0.63
H -2.45 0.23 1.04
H -1.42 -0.17 2.41
H 0.61 0.11 1.11

**O/N=C/[C@H]1[C@@H]2CCCC[C@H]12, C8H13NO**

Rotational constants (GHz): 3.347, 0.642, 0.597

23
O/N=C/[C@H]1[C@@H]2CCCC[C@H]12 C8H13NO
C 0.98 -0.24 -0.14
C -2.23 0.06 0.94
O 4.53 -0.61 -0.60
H -1.06 -0.19 -2.30
H -3.06 -0.76 -0.88
N 3.20 -1.04 -0.45
H -1.61 -1.57 -0.33
C 0.22 0.70 0.76
H -0.60 -0.85 2.01
C 2.42 -0.04 -0.31
H -0.98 0.78 2.54
C -0.88 0.15 1.65
C 0.03 0.77 -0.73
C -1.26 0.31 -1.35
H 0.51 1.60 -1.22
H -2.64 1.06 0.81
H -2.94 -0.50 1.56
H 2.83 0.97 -0.32
H 5.01 -1.44 -0.69
H -1.86 1.20 -1.58
H 0.82 1.49 1.20
H 0.67 -1.28 -0.13
C -2.09 -0.59 -0.43

**O/N=C/[C@@H]1[C@@H]2CCCC[C@H]12, C8H13NO**

Rotational constants (GHz): 2.256, 0.818, 0.794

23
O/N=C/[C@@H]1[C@@H]2CCCC[C@H]12 C8H13NO
C -1.69 -0.61 -0.43
H -1.18 -0.17 -1.28
H -0.54 1.83 -0.24
C 1.57 0.15 -0.95
C 0.22 1.65 0.53
C -0.17 0.47 1.40
H -0.30 0.70 2.45
H 0.78 0.21 -1.70
C -1.08 -0.64 0.90
H 1.10 -1.94 -0.64
N -2.84 -1.13 -0.59
H 0.62 -1.51 1.96
H 1.81 2.29 -0.78
H -4.12 -1.42 -1.92
H 2.51 0.04 -1.50
H 2.35 -1.30 0.40
C 1.57 1.44 -0.14
O -3.25 -1.01 -1.93
C 0.40 -0.89 1.10
H 2.35 1.39 0.63
H 0.24 2.55 1.14
H -1.73 -1.08 1.64
C 1.38 -1.07 -0.05